Effects of one substituent, computed (isolated molecules, 298.15 K, machine-learned potential, ±0.4 kcal/mol):

Bond dissociation enthalpy

| substituent | molecule | product | bond dissociation enthalpy (kcal/mol) |
| --- | --- | --- | --- |
| chloro | OCC(O)CCl | O[CH]CO + [CH2]Cl | 86.0 |
| propargyl | C#CCCC(O)CO | C#CC[CH2] + O[CH]CO | 87.4 |
| carboxy | O=C(O)CC(O)CO | [CH2]C(=O)O + O[CH]CO | 84.8 |
| trimethylsilyl | C[Si](C)(C)CC(O)CO | [CH2][Si](C)(C)C + O[CH]CO | 84.5 |
| hydroxy | OCC(O)CO (glycerol) | [CH2]O + O[CH]CO | 85.0 |
| chloromethyl | OCC(O)CCCl | O[CH]CO + [CH2]CCl | 86.4 |
| 2-thienyl | OCC(O)Cc1cccs1 | O[CH]CO + [CH2]c1cccs1 | 73.1 |
| isopropenyl | C=C(C)CC(O)CO | [CH2]C(=C)C + O[CH]CO | 74.3 |
| silyl | OCC(O)C[SiH3] | O[CH]CO + [CH2][SiH3] | 83.8 |
| 4-nitrophenyl | O=[N+]([O-])c1ccc(CC(O)CO)cc1 | [CH2]c1ccc([N+](=O)[O-])cc1 + O[CH]CO | 74.1 |
| carboxymethyl | O=C(O)CCC(O)CO | [CH2]CC(=O)O + O[CH]CO | 88.1 |
| acetamido | CC(=O)NCC(O)CO | [CH2]NC(C)=O + O[CH]CO | 84.8 |

Deprotonation enthalpy

| substituent | molecule | product | deprotonation enthalpy (kcal/mol) |
| --- | --- | --- | --- |
| cyano | N#CCC(O)CCl | N#C[CH-]C(O)CCl | 360.4 |
| acetyl | CC(=O)CC(O)CCl | CC(=O)[CH-]C(O)CCl | 351.1 |
| carbamoyl | NC(=O)CC(O)CCl | NC(=O)[CH-]C(O)CCl | 360.0 |
| carboxy | O=C(O)CC(O)CCl | O=C(O)[CH-]C(O)CCl | 352.5 |
| methoxycarbonyl | COC(=O)CC(O)CCl | COC(=O)[CH-]C(O)CCl | 358.1 |
| methylsulfonyl | CS(=O)(=O)CC(O)CCl | CS(=O)(=O)[CH-]C(O)CCl | 356.5 |
| formyl | O=CCC(O)CCl | O=C[CH-]C(O)CCl | 348.2 |
| nitro | O=[N+]([O-])CC(O)CCl | O=[N+]([O-])[CH-]C(O)CCl | 340.7 |